**Calculated geometry and vibrations (gas phase, Å, at the energy minimum)**

C=C[C@@]12CCC[C@H]([C@@H](O)n3cncn3)[C@@H]1C2, C12H17N3O

33
C=C[C@@]12CCC[C@H]([C@@H](O)n3cncn3)[C@@H]1C2
C -1.73 -2.04 -0.33
H -2.72 0.24 2.82
C 1.99 3.61 -0.18
H 2.50 1.50 2.10
H -4.24 0.90 2.01
H 0.15 -1.51 1.57
C 0.58 -1.69 -1.27
C 2.31 2.09 1.21
C 2.05 0.14 -0.40
C -0.86 -2.09 -1.58
H 1.23 -1.86 -2.13
H -2.77 -2.16 -0.61
C 0.64 -0.22 -0.88
O 3.04 -0.11 -1.36
C -1.58 -0.73 0.46
H -0.56 1.21 0.28
N 2.10 1.54 0.01
H -0.64 -0.08 2.38
C -0.47 -0.64 1.46
N 2.25 3.40 1.14
C -2.87 -0.03 0.73
H -1.48 -2.88 0.32
H 2.30 -0.44 0.48
H 0.97 -2.32 -0.46
H 0.44 0.38 -1.77
C -0.38 0.15 0.18
H 2.90 0.52 -2.07
H -0.89 -3.09 -2.01
H -1.25 -1.41 -2.34
H -3.49 0.13 -0.15
H 1.88 4.59 -0.61
C -3.30 0.39 1.91
N 1.89 2.51 -0.91

Vibrational wavenumbers, cm⁻¹: 36, 40, 61, 69, 94, 120, 183, 204, 255, 278, 295, 317, 344, 379, 389, 401, 454, 487, 511, 596, 629, 676, 685, 701, 708, 798, 801, 865, 872, 894, 908, 917, 923, 932, 947, 965, 971, 1003, 1019, 1025, 1052, 1061, 1080, 1090, 1095, 1145, 1147, 1152, 1168, 1191, 1220, 1227, 1244, 1255, 1274, 1293, 1309, 1318, 1335, 1350, 1361, 1377, 1379, 1387, 1396, 1403, 1423, 1432, 1463, 1479, 1489, 1498, 1501, 1512, 1546, 1690, 3014, 3026, 3031, 3033, 3078, 3086, 3092, 3104, 3130, 3133, 3154, 3155, 3224, 3242, 3267, 3273, 3792
Zero-point energy: 177.2 kcal/mol
Entropy at 298.15 K (vibrations below 60 cm^-1 counted as 60): 504.9 J/(mol K)
Rotational constants (GHz): 0.818, 0.396, 0.299

C=C[C@@]12CCC[C@H]([C@@H](O)n3cncn3)[C@H]1C2, C12H17N3O

33
C=C[C@@]12CCC[C@H]([C@@H](O)n3cncn3)[C@H]1C2
H 2.03 1.00 2.25
H -2.36 -1.53 -1.04
C -0.68 -0.20 -1.78
N -0.22 -0.10 2.49
H 0.18 -0.66 -3.75
H -0.97 -1.90 3.32
C -1.07 -0.83 3.21
H -2.21 2.05 3.56
C 1.90 -0.62 -0.63
N -0.59 1.20 2.54
H -0.19 -1.82 -0.49
H -0.92 3.29 -1.47
H -2.46 0.23 -0.59
H 2.83 -0.11 -0.39
H 1.02 -1.58 1.81
O 2.11 0.04 2.27
H -0.23 1.57 -2.97
C 1.67 -0.53 -2.17
H 2.05 -1.68 -0.37
C -0.61 1.28 -1.99
C -1.66 1.16 3.31
C -0.98 2.26 -1.16
H 0.11 -2.02 -2.63
H -1.35 2.07 -0.16
H 0.68 0.99 0.21
H 2.44 -1.12 -2.66
C -0.43 -0.76 -0.39
C 0.94 -0.49 1.71
C 0.74 -0.10 0.26
H 1.83 0.51 -2.47
C 0.26 -0.94 -2.70
C -1.84 -0.60 -0.88
N -2.01 -0.07 3.75

Vibrational wavenumbers, cm⁻¹: 31, 41, 62, 108, 136, 167, 193, 206, 247, 266, 293, 324, 366, 388, 404, 432, 475, 496, 526, 554, 591, 676, 684, 700, 713, 785, 810, 825, 858, 866, 876, 907, 916, 929, 931, 970, 975, 1015, 1020, 1026, 1030, 1058, 1074, 1084, 1090, 1122, 1142, 1164, 1169, 1194, 1220, 1231, 1249, 1253, 1267, 1281, 1308, 1314, 1334, 1338, 1357, 1362, 1372, 1377, 1392, 1409, 1432, 1459, 1470, 1477, 1490, 1493, 1504, 1515, 1546, 1675, 3010, 3030, 3039, 3064, 3078, 3078, 3089, 3094, 3106, 3134, 3135, 3145, 3230, 3235, 3264, 3270, 3797
Zero-point energy: 177.0 kcal/mol
Entropy at 298.15 K (vibrations below 60 cm^-1 counted as 60): 493.6 J/(mol K)
Rotational constants (GHz): 0.912, 0.408, 0.349

C#CC[C@@H]1NC(=O)[C@H]1CCl, C7H8ClNO

18
C#CC[C@@H]1NC(=O)[C@H]1CCl
C 3.22 1.00 -1.45
H 1.25 1.22 1.08
H 1.86 -0.44 1.09
C -1.83 -1.50 0.75
N -0.54 0.89 -0.97
C 0.17 -0.13 -0.20
C -1.68 0.87 -0.21
C 2.45 0.71 -0.57
H -2.02 -1.87 -0.25
O -2.73 1.44 -0.29
H 3.91 1.26 -2.21
H -0.89 0.17 1.73
C -1.07 -0.20 0.73
H 0.34 -1.05 -0.76
H -2.77 -1.39 1.28
H -0.29 1.40 -1.80
Cl -0.87 -2.75 1.59
C 1.46 0.35 0.45

Vibrational wavenumbers, cm⁻¹: 44, 75, 91, 98, 126, 233, 264, 317, 348, 388, 442, 511, 593, 651, 657, 660, 717, 786, 856, 894, 949, 951, 1019, 1056, 1088, 1136, 1170, 1190, 1212, 1245, 1276, 1295, 1335, 1369, 1387, 1425, 1474, 1495, 1853, 2177, 3046, 3068, 3090, 3097, 3102, 3159, 3462, 3622
Zero-point energy: 86.5 kcal/mol
Entropy at 298.15 K (vibrations below 60 cm^-1 counted as 60): 427.2 J/(mol K)
Rotational constants (GHz): 1.359, 0.772, 0.519